## Conformers, computed (isolated molecules, atoms numbered as in the SMILES, hydrogens last, from a machine-learned potential, ±0.1 kcal/mol)

### O=C(C[C@@H]1CCSN1)c1cncc(NCC2CCCC2)c1[N+](=O)[O-]

conformer	shape	ΔE (kcal/mol)
1	O1-C2-C3-C4 -110°; C2-C3-C4-C5 173°; O1-C2-C9-C10 66°; C12-C13-N14-C15 -5°; C13-N14-C15-C16 -179°; hydrogen bond N14-H···O24 1.88 Å	0.00
2	O1-C2-C3-C4 -15°; C2-C3-C4-C5 -69°; O1-C2-C9-C10 -91°; C12-C13-N14-C15 3°; C13-N14-C15-C16 177°; hydrogen bond N14-H···O23 1.90 Å	0.12
3	O1-C2-C3-C4 65°; C2-C3-C4-C5 -176°; O1-C2-C9-C10 -60°; C12-C13-N14-C15 -1°; C13-N14-C15-C16 180°; hydrogen bond N14-H···O23 1.89 Å	0.58
4	O1-C2-C3-C4 8°; C2-C3-C4-C5 63°; O1-C2-C9-C10 -106°; C12-C13-N14-C15 -11°; C13-N14-C15-C16 -73°; hydrogen bond N8-H···O1 2.22 Å; hydrogen bond N14-H···O23 1.90 Å	0.90
5	O1-C2-C3-C4 -34°; C2-C3-C4-C5 77°; O1-C2-C9-C10 53°; C12-C13-N14-C15 -4°; C13-N14-C15-C16 102°; hydrogen bond N14-H···O23 1.87 Å	2.92

### O=C(C[C@@H]1CN[C@@H]2CCC[C@@H]2C1)[C@@H]1CNc2nc[nH]c21

conformer	shape	ΔE (kcal/mol)
1	O1-C2-C3-C4 -2°; C2-C3-C4-C5 -70°; O1-C2-C13-C14 135°	0.00
2	O1-C2-C3-C4 13°; C2-C3-C4-C5 -166°; O1-C2-C13-C14 -114°	0.20
3	O1-C2-C3-C4 12°; C2-C3-C4-C5 -168°; O1-C2-C13-C14 133°	0.84
4	O1-C2-C3-C4 -9°; C2-C3-C4-C5 -70°; O1-C2-C13-C14 -18°	0.95
5	O1-C2-C3-C4 90°; C2-C3-C4-C5 -70°; O1-C2-C13-C14 129°	1.17

### O=C(C[C@@H]1CN[C@@H]2CCC[C@H]2C1)[C@@H]1CNc2nc[nH]c21

conformer	shape	ΔE (kcal/mol)
1	O1-C2-C3-C4 -27°; C2-C3-C4-C5 -67°; O1-C2-C13-C14 130°; C3 on C4 axial; C8 on C7 equatorial; C10 on C11 equatorial	0.00
2	O1-C2-C3-C4 56°; C2-C3-C4-C5 -176°; O1-C2-C13-C14 -48°; C3 on C4 axial; C8 on C7 equatorial; C10 on C11 equatorial	1.05
3	O1-C2-C3-C4 -57°; C2-C3-C4-C5 68°; O1-C2-C13-C14 -131°; C3 on C4 axial; C8 on C7 equatorial; C10 on C11 equatorial; hydrogen bond N6-H···O1 2.14 Å	2.07
4	O1-C2-C3-C4 -70°; C2-C3-C4-C5 0°; O1-C2-C13-C14 12°; C3 on C4 axial; C8 on C7 equatorial; C10 on C11 equatorial	3.85
5	O1-C2-C3-C4 -31°; C2-C3-C4-C5 -67°; O1-C2-C13-C14 -150°	5.13